Bonds broken and formed (calculated, gas phase, 298.15 K, bond dissociation enthalpies in kcal/mol, machine-learned potential, ±0.5 kcal/mol)

O=[N+]([O-])CCCS + O -> OCCS + C[N+](=O)[O-]; broken C-C in O=[N+]([O-])CCCS 90.4, O-H in O 118.6; formed C-O in OCCS 94.9, C-H in C[N+](=O)[O-] 101.0; ΔH 209.0 - 195.9 = 13.1 kcal/mol